# Effects of one substituent, computed (gas phase, 298.15 K, ±3 kJ/mol)

## Bond dissociation enthalpy

substituent: molecule | product | bond dissociation enthalpy (kJ/mol)
- dimethylphosphino: CP(C)c1cccc([Si](C)(C)C)c1 | CP(C)c1[c]c([Si](C)(C)C)ccc1 + [H] | 457
- silyl: C[Si](C)(C)c1cccc([SiH3])c1 | C[Si](C)(C)c1[c]c([SiH3])ccc1 + [H] | 458
- vinyl: C=Cc1cccc([Si](C)(C)C)c1 | C=Cc1[c]c([Si](C)(C)C)ccc1 + [H] | 461
- 4-chlorophenyl: C[Si](C)(C)c1cccc(-c2ccc(Cl)cc2)c1 | C[Si](C)(C)c1[c]c(-c2ccc(Cl)cc2)ccc1 + [H] | 462
- H: C[Si](C)(C)c1ccccc1 (trimethylsilylbenzene) | C[Si](C)(C)c1[c]cccc1 + [H] | 463
- chloromethyl: C[Si](C)(C)c1cccc(CCl)c1 | C[Si](C)(C)c1[c]c(CCl)ccc1 + [H] | 464
- methoxycarbonyl: COC(=O)c1cccc([Si](C)(C)C)c1 | COC(=O)c1[c]c([Si](C)(C)C)ccc1 + [H] | 467
- carboxy: C[Si](C)(C)c1cccc(C(=O)O)c1 | C[Si](C)(C)c1[c]c(C(=O)O)ccc1 + [H] | 467
- ethynyl: C#Cc1cccc([Si](C)(C)C)c1 | C#Cc1[c]c([Si](C)(C)C)ccc1 + [H] | 468
- bromo: C[Si](C)(C)c1cccc(Br)c1 | C[Si](C)(C)c1[c]c(Br)ccc1 + [H] | 468

## Hydration of the carbonyl group with O

- ethynyl: C#CC(O)CC(=O)CC#N | C#CC(O)CC(O)(O)CC#N | -40
- 2-furyl: N#CCC(=O)CC(O)c1ccco1 | N#CCC(O)(O)CC(O)c1ccco1 | -39
- H: N#CCC(=O)CCO | N#CCC(O)(O)CCO | -36
- chloro: N#CCC(=O)CC(O)Cl | N#CCC(O)(O)CC(O)Cl | -36
- carbamoyl: N#CCC(=O)CC(O)C(N)=O | N#CCC(O)(O)CC(O)C(N)=O | -35
- cyanomethyl: N#CCC(=O)CC(O)CC#N | N#CCC(O)CC(O)(O)CC#N | -35

## Loss of hydrogen bromide

substituent: molecule | product | reaction enthalpy (kJ/mol)
- isopropenyl: C=C(C)CC(Br)Oc1ccccc1 | C=C(C)C=COc1ccccc1 + Br | 58
- acetyl: CC(=O)CC(Br)Oc1ccccc1 | CC(=O)C=COc1ccccc1 + Br | 62
- methoxy: COCC(Br)Oc1ccccc1 | COC=COc1ccccc1 + Br | 72
- methyl: CCC(Br)Oc1ccccc1 | CC=COc1ccccc1 + Br | 74
- cyanomethyl: N#CCCC(Br)Oc1ccccc1 | N#CCC=COc1ccccc1 + Br | 77
- H: CC(Br)Oc1ccccc1 | C=COc1ccccc1 + Br | 82
- methoxymethyl: COCCC(Br)Oc1ccccc1 | COCC=COc1ccccc1 + Br | 82